Computed geometry and vibrations (gas phase, Å, at the energy minimum):

**C/C(O)=C/[SiH3], C3H8OSi**

Harmonic vibrations (cm^-1): 98, 142, 185, 207, 373, 507, 515, 560, 626, 672, 790, 809, 919, 953, 970, 988, 1033, 1067, 1140, 1303, 1376, 1427, 1482, 1492, 1685, 2201, 2250, 2255, 3050, 3116, 3158, 3167, 3777
Zero-point energy: 63.3 kcal/mol
Entropy at 298.15 K (vibrations below 60 cm^-1 counted as 60): 340.5 J/(mol K)
Rotational constants (GHz): 9.109, 2.128, 1.779

13
C/C(O)=C/[SiH3] C3H8OSi
C -0.05 0.70 0.16
H -0.86 2.63 -0.18
H 1.99 -1.54 -0.69
H 0.56 -3.07 0.46
H -0.56 2.26 1.51
O 1.24 1.12 0.03
H -1.95 1.52 0.68
Si 0.58 -1.99 -0.54
H 0.16 -2.56 -1.84
H 1.79 0.38 -0.24
H -1.52 -0.72 0.11
C -0.92 1.84 0.57
C -0.46 -0.56 -0.04

**C/C(O)=C\c1ccc([N+](=O)[O-])cc1, C9H9NO3**

Harmonic vibrations (cm^-1): 42, 57, 72, 100, 168, 203, 250, 295, 319, 373, 422, 440, 461, 494, 501, 524, 538, 640, 687, 710, 762, 818, 828, 851, 866, 883, 912, 986, 997, 1029, 1034, 1065, 1123, 1135, 1201, 1209, 1232, 1284, 1330, 1343, 1385, 1402, 1435, 1465, 1490, 1494, 1536, 1579, 1646, 1647, 1715, 3050, 3118, 3134, 3163, 3188, 3208, 3234, 3235, 3819
Zero-point energy: 106.0 kcal/mol
Entropy at 298.15 K (vibrations below 60 cm^-1 counted as 60): 450.1 J/(mol K)
Rotational constants (GHz): 2.630, 0.343, 0.311

22
C/C(O)=C\c1ccc([N+](=O)[O-])cc1 C9H9NO3
C 0.51 1.55 1.13
H 0.53 -3.80 0.71
H -0.44 -2.95 1.91
C 0.07 -2.84 0.95
H -0.40 0.54 -2.48
C -0.91 -2.51 -0.12
O 1.75 3.93 1.47
C -0.44 -0.06 -0.42
O 1.70 4.38 -0.65
C 0.81 2.38 0.06
C -0.11 0.33 0.89
H 0.71 2.71 -2.05
H -1.80 -1.30 -1.56
H -2.27 -3.38 -1.14
N 1.47 3.66 0.31
C 0.48 2.03 -1.24
C -1.10 -1.33 -0.73
O -1.62 -3.62 -0.48
H 0.84 -2.08 1.04
H -0.38 -0.30 1.72
H 0.76 1.86 2.13
C -0.14 0.82 -1.47

**C/C(O)=C/c1cccs1, C7H8OS**

Harmonic vibrations (cm^-1): 53, 104, 130, 186, 278, 323, 348, 485, 503, 542, 572, 601, 638, 709, 759, 775, 814, 852, 869, 909, 918, 1026, 1063, 1068, 1096, 1150, 1185, 1269, 1351, 1386, 1392, 1433, 1479, 1480, 1499, 1563, 1717, 3048, 3114, 3153, 3199, 3199, 3223, 3255, 3742
Zero-point energy: 83.6 kcal/mol
Entropy at 298.15 K (vibrations below 60 cm^-1 counted as 60): 387.5 J/(mol K)
Rotational constants (GHz): 3.478, 0.821, 0.699

17
C/C(O)=C/c1cccs1 C7H8OS
H 0.13 -1.65 0.27
H 2.10 -1.44 -2.65
S -0.43 1.93 1.57
H 1.16 1.45 -0.95
O 0.81 -1.82 -0.39
C 0.71 0.55 -0.54
H -3.41 -0.07 1.69
H 2.72 0.16 -2.20
H 3.22 -1.30 -1.30
H -1.82 -0.84 -0.25
C -1.58 -0.05 0.44
C -2.45 0.38 1.48
C -1.96 1.45 2.17
C 1.25 -0.63 -0.88
C 2.39 -0.80 -1.81
C -0.43 0.70 0.36
H -2.42 1.98 2.99

**C/C=C(\O)CC=O, C5H8O2**

Harmonic vibrations (cm^-1): 67, 107, 124, 191, 250, 286, 373, 524, 540, 594, 701, 773, 809, 872, 944, 1008, 1047, 1063, 1114, 1215, 1225, 1346, 1367, 1383, 1418, 1429, 1443, 1499, 1502, 1755, 1773, 2956, 2998, 3037, 3093, 3100, 3144, 3180, 3713
Zero-point energy: 77.1 kcal/mol
Entropy at 298.15 K (vibrations below 60 cm^-1 counted as 60): 366.7 J/(mol K)
Rotational constants (GHz): 6.190, 1.532, 1.348

15
C/C=C(\O)CC=O C5H8O2
C 0.77 0.87 -0.51
O 0.69 -0.99 0.93
H 0.30 1.41 -1.32
C -1.18 -0.67 -0.58
H -1.60 0.06 -1.27
C 2.10 1.34 -0.02
H -1.05 -1.60 -1.16
H -3.26 -1.06 0.10
H -0.03 -1.31 1.49
H 2.41 0.76 0.84
C -2.22 -1.01 0.46
O -1.97 -1.25 1.62
H 2.86 1.26 -0.79
C 0.13 -0.20 -0.04
H 2.05 2.39 0.27